Conformers, calculated (isolated molecules, atoms numbered as in the SMILES, hydrogens last, from a machine-learned potential, ±0.4 kJ/mol)

C#C[C@@H]1CCCC[C@H]1CNc1nc(CNc2cnccn2)[nH]c1C

conformer: shape | energy above the lowest (kJ/mol)
- 1: C7-C8-C9-N10 71°; C8-C9-N10-C11 -157°; C9-N10-C11-N12 48°; N12-C13-C14-N15 104°; C13-C14-N15-C16 74°; C2 on C3 equatorial; C9 on C8 equatorial; hydrogen bond N22-H···N21 2.27 Å | 0.0
- 2: C7-C8-C9-N10 -70°; C8-C9-N10-C11 70°; C9-N10-C11-N12 -114°; N12-C13-C14-N15 78°; C13-C14-N15-C16 66°; C2 on C3 equatorial; C9 on C8 equatorial | 1.7
- 3: C7-C8-C9-N10 -64°; C8-C9-N10-C11 177°; C9-N10-C11-N12 96°; N12-C13-C14-N15 103°; C13-C14-N15-C16 74°; C2 on C3 axial; C9 on C8 axial; hydrogen bond N22-H···N21 2.27 Å | 4.7
- 4: C7-C8-C9-N10 -180°; C8-C9-N10-C11 55°; C9-N10-C11-N12 44°; N12-C13-C14-N15 101°; C13-C14-N15-C16 73°; C2 on C3 axial; C9 on C8 axial; hydrogen bond N22-H···N21 2.29 Å | 5.4
- 5: C7-C8-C9-N10 -168°; C8-C9-N10-C11 -179°; C9-N10-C11-N12 -8°; N12-C13-C14-N15 102°; C13-C14-N15-C16 73°; C2 on C3 axial; C9 on C8 axial; hydrogen bond N22-H···N21 2.29 Å | 12.5

C#C[C@@H]1CCCC[C@@H]1NO

- 1: C7-C8-N9-O10 74°; C8-N9-O10-H23 -126°; C2 on C3 equatorial; N9 on C8 axial | 0.0
- 2: C7-C8-N9-O10 148°; C8-N9-O10-H23 97°; C2 on C3 equatorial; N9 on C8 axial | 7.2
- 3: C7-C8-N9-O10 -61°; C8-N9-O10-H23 -123°; C2 on C3 equatorial; N9 on C8 axial | 19.6
- 4: C7-C8-N9-O10 68°; C8-N9-O10-H23 -124° | 24.8

C#C[C@@H]1CCCC[C@@H]1O[C@H]1CCc2c(NC)ccc(C=O)c21

- 1: C7-C8-O9-C10 96°; C8-O9-C10-C11 -65°; C13-C14-N15-C16 168°; C18-C19-C20-O21 -1°; C2 on C3 equatorial; O9 on C8 axial | 0.0
- 2: C7-C8-O9-C10 62°; C8-O9-C10-C11 67°; C13-C14-N15-C16 167°; C18-C19-C20-O21 2°; C2 on C3 axial; O9 on C8 equatorial | 0.2
- 3: C7-C8-O9-C10 153°; C8-O9-C10-C11 119°; C13-C14-N15-C16 -168°; C18-C19-C20-O21 2°; C2 on C3 equatorial; O9 on C8 axial | 1.3
- 4: C7-C8-O9-C10 83°; C8-O9-C10-C11 82°; C13-C14-N15-C16 46°; C18-C19-C20-O21 -2°; C2 on C3 axial; O9 on C8 equatorial | 12.2

C#C[C@@H]1CCCC[C@@H]1SCNCCO

- 1: C7-C8-S9-C10 137°; C8-S9-C10-N11 -67°; S9-C10-N11-C12 -179°; C10-N11-C12-C13 -172°; N11-C12-C13-O14 57°; C2 on C3 equatorial; S9 on C8 axial; hydrogen bond O14-H···N11 2.26 Å | 0.0
- 2: C7-C8-S9-C10 141°; C8-S9-C10-N11 179°; S9-C10-N11-C12 -65°; C10-N11-C12-C13 -77°; N11-C12-C13-O14 -54°; C2 on C3 equatorial; S9 on C8 axial; hydrogen bond O14-H···N11 2.23 Å | 0.8
- 3: C7-C8-S9-C10 139°; C8-S9-C10-N11 -178°; S9-C10-N11-C12 -64°; C10-N11-C12-C13 -163°; N11-C12-C13-O14 58°; C2 on C3 equatorial; S9 on C8 axial; hydrogen bond O14-H···N11 2.26 Å | 1.6
- 4: C7-C8-S9-C10 111°; C8-S9-C10-N11 66°; S9-C10-N11-C12 175°; C10-N11-C12-C13 86°; N11-C12-C13-O14 53°; C2 on C3 equatorial; S9 on C8 axial; hydrogen bond O14-H···N11 2.18 Å | 4.8
- 5: C7-C8-S9-C10 123°; C8-S9-C10-N11 84°; S9-C10-N11-C12 -170°; C10-N11-C12-C13 -173°; N11-C12-C13-O14 56°; C2 on C3 equatorial; S9 on C8 axial; hydrogen bond O14-H···N11 2.23 Å | 5.5

C#C[C@@H]1CCCC[C@]2(/N=N/c3cccs3)SCCCC[C@@H]12

- 1: C7-C8-N9-N10 -30°; N9-N10-C11-C12 -179° | 0.0
- 2: C7-C8-N9-N10 -51°; N9-N10-C11-C12 179° | 7.0
- 3: C7-C8-N9-N10 -31°; N9-N10-C11-C12 1° | 13.7
- 4: C7-C8-N9-N10 157°; N9-N10-C11-C12 -2° | 15.0